Reaction energies, calculated (gas phase, 298.15 K, from a machine-learned potential, ±2 kJ/mol)

reaction: reaction enthalpy (kJ/mol)
O=C(O)C1C=CNC=C1 + O (water) → O=C(O)C1C=CNCC1O: -30.7
O=C(O)C1C=CNC=C1 + CN (methylamine) → CNC(=O)C1C=CNC=C1 + O (water): -34.8
O=C(O)C1C=CNC=C1 + Cl (hydrogen chloride) → O=C(O)C1C=CNC(Cl)C1: -60.1
O=C(O)C1C=CNC=C1 + ClCl (chlorine) → O=C(O)C1(Cl)C=CNC=C1 + Cl (hydrogen chloride): -138.3
FCNCBr + N (ammonia) → NCNCF + Br (hydrogen bromide): 10.3
FCNCBr + ClCl (chlorine) → FCNC(Cl)Br + Cl (hydrogen chloride): -105.8
FCNCBr + Cl (hydrogen chloride) → FCNCCl + Br (hydrogen bromide): 8.4
FCNCBr + ClCl (chlorine) → FC(Cl)NCBr + Cl (hydrogen chloride): -123.4
O=C1CC(O)CCN1F → O=C1CCN(F)C(=O)C1 + [H][H] (hydrogen): 73.9
O=C1CC(O)CCN1F → O=C1C=CCCN1F + O (water): 38.6
O=C1CC(O)CCN1F + ClCl (chlorine) → O=C1CC(O)C(Cl)CN1F + Cl (hydrogen chloride): -121.6
O=C1CC(O)CCN1F → O=C1CC=CCN1F + O (water): 47.0
COC(=O)CC(=O)O + ClCl (chlorine) → COC(=O)C(Cl)C(=O)O + Cl (hydrogen chloride): -86.5
COC(=O)CC(=O)O + O (water) → CO (methanol) + O=C(O)CC(=O)O (malonic acid): 23.5
COC(=O)CC(=O)O + CN (methylamine) → CNC(=O)CC(=O)OC + O (water): -39.3
COC(=O)CC(=O)O + CO (methanol) → COC(=O)CC(=O)OC + O (water): -19.0